Conformers (computed, isolated molecules, atoms numbered as in the SMILES, hydrogens last, machine-learned potential, ±0.1 kcal/mol)

O=Cc1cccc(/C=C/CC(F)(F)F)c1:

conformer: shape | relative energy (kcal/mol)
1: O1-C2-C3-C4 180°; C6-C7-C8-C9 -10°; C8-C9-C10-C11 -120°; C9-C10-C11-F12 62° | 0.00
2: O1-C2-C3-C4 179°; C6-C7-C8-C9 -3°; C8-C9-C10-C11 -118°; C9-C10-C11-F12 63° | 0.01
3: O1-C2-C3-C4 -179°; C6-C7-C8-C9 -166°; C8-C9-C10-C11 -117°; C9-C10-C11-F12 -179° | 0.12
4: O1-C2-C3-C4 179°; C6-C7-C8-C9 -167°; C8-C9-C10-C11 0°; C9-C10-C11-F12 179° | 1.56

O=Cc1cccc(/C=C\CC(F)(F)F)c1:

1: O1-C2-C3-C4 1°; C6-C7-C8-C9 -135°; C8-C9-C10-C11 -116°; C9-C10-C11-F12 63° | 0.00
2: O1-C2-C3-C4 -179°; C6-C7-C8-C9 -47°; C8-C9-C10-C11 117°; C9-C10-C11-F12 178° | 0.02
3: O1-C2-C3-C4 0°; C6-C7-C8-C9 43°; C8-C9-C10-C11 136°; C9-C10-C11-F12 60° | 0.57
4: O1-C2-C3-C4 -179°; C6-C7-C8-C9 -41°; C8-C9-C10-C11 -137°; C9-C10-C11-F12 -60° | 0.61